Conformers (computed, isolated molecules, atoms numbered as in the SMILES, hydrogens last, ±0.4 kJ/mol)

C=C[C@H]1CCCC[C@H](C(=O)Cc2cc(F)no2)CO1

conformer: shape | energy above the lowest (kJ/mol)
1: C1-C2-C3-C4 -122°; C7-C8-C9-O10 -80°; C8-C9-C11-C12 -56°; C9-C11-C12-C13 -93° | 0.0
2: C1-C2-C3-C4 1°; C7-C8-C9-O10 18°; C8-C9-C11-C12 -168°; C9-C11-C12-C13 -13° | 0.9
3: C1-C2-C3-C4 -123°; C7-C8-C9-O10 -64°; C8-C9-C11-C12 55°; C9-C11-C12-C13 -121° | 2.9
4: C1-C2-C3-C4 -124°; C7-C8-C9-O10 -85°; C8-C9-C11-C12 -54°; C9-C11-C12-C13 -97° | 3.4
5: C1-C2-C3-C4 118°; C7-C8-C9-O10 18°; C8-C9-C11-C12 -169°; C9-C11-C12-C13 -16° | 3.7

C=C[C@H]1CCCC[C@@H](C(=O)Cc2cc(F)no2)CO1

1: C1-C2-C3-C4 -120°; C7-C8-C9-O10 50°; C8-C9-C11-C12 -54°; C9-C11-C12-C13 -88° | 0.0
2: C1-C2-C3-C4 -122°; C7-C8-C9-O10 -17°; C8-C9-C11-C12 169°; C9-C11-C12-C13 12° | 0.6
3: C1-C2-C3-C4 -114°; C7-C8-C9-O10 -106°; C8-C9-C11-C12 -95°; C9-C11-C12-C13 -53° | 2.9
4: C1-C2-C3-C4 109°; C7-C8-C9-O10 -14°; C8-C9-C11-C12 67°; C9-C11-C12-C13 86° | 3.6
5: C1-C2-C3-C4 -136°; C7-C8-C9-O10 88°; C8-C9-C11-C12 -71°; C9-C11-C12-C13 -59° | 5.2

C1C[C@H]2OCO[C@H]2O1

conformer: shape; energy above the lowest (kJ/mol)
1: differs in other angles; 0.0
2: differs in other angles; 0.1

COC(=O)[C@H]1SCOC[C@H]1C(=O)OC/C=N\O

conformer: shape | energy above the lowest (kJ/mol)
1: C1-O2-C3-O4 -4°; O2-C3-C5-S6 144°; C9-C10-C11-O12 21°; C10-C11-O13-C14 -174°; C11-O13-C14-C15 -179°; C3 on C5 axial; C11 on C10 equatorial | 0.0
2: C1-O2-C3-O4 4°; O2-C3-C5-S6 14°; C9-C10-C11-O12 141°; C10-C11-O13-C14 -179°; C11-O13-C14-C15 76°; C3 on C5 equatorial; C11 on C10 axial | 3.1
3: C1-O2-C3-O4 2°; O2-C3-C5-S6 -94°; C9-C10-C11-O12 142°; C10-C11-O13-C14 -179°; C11-O13-C14-C15 -74°; C3 on C5 axial; C11 on C10 equatorial | 4.5
4: C1-O2-C3-O4 1°; O2-C3-C5-S6 -57°; C9-C10-C11-O12 22°; C10-C11-O13-C14 -174°; C11-O13-C14-C15 -77°; C3 on C5 axial; C11 on C10 equatorial | 5.1
5: C1-O2-C3-O4 1°; O2-C3-C5-S6 119°; C9-C10-C11-O12 -158°; C10-C11-O13-C14 176°; C11-O13-C14-C15 -75°; C3 on C5 axial; C11 on C10 equatorial | 5.8

COC(=O)[C@H]1SCOC[C@@H]1C(=O)OC/C=N/O

1: C1-O2-C3-O4 0°; O2-C3-C5-S6 60°; C9-C10-C11-O12 -80°; C10-C11-O13-C14 175°; C11-O13-C14-C15 -76°; C3 on C5 equatorial; C11 on C10 equatorial | 0.0
2: C1-O2-C3-O4 2°; O2-C3-C5-S6 -48°; C9-C10-C11-O12 -36°; C10-C11-O13-C14 174°; C11-O13-C14-C15 -93°; C3 on C5 equatorial; C11 on C10 equatorial | 2.0
3: C1-O2-C3-O4 1°; O2-C3-C5-S6 -39°; C9-C10-C11-O12 128°; C10-C11-O13-C14 -173°; C11-O13-C14-C15 -78°; C3 on C5 equatorial; C11 on C10 equatorial | 7.1
4: C1-O2-C3-O4 2°; O2-C3-C5-S6 -40°; C9-C10-C11-O12 123°; C10-C11-O13-C14 -172°; C11-O13-C14-C15 165°; C3 on C5 equatorial; C11 on C10 equatorial | 7.8

COC(=O)[C@H]1SCOC[C@@H]1C(=O)OC/C=N\O

1: C1-O2-C3-O4 1°; O2-C3-C5-S6 66°; C9-C10-C11-O12 -94°; C10-C11-O13-C14 -179°; C11-O13-C14-C15 -179°; C3 on C5 equatorial; C11 on C10 equatorial | 0.0
2: C1-O2-C3-O4 0°; O2-C3-C5-S6 59°; C9-C10-C11-O12 -87°; C10-C11-O13-C14 -180°; C11-O13-C14-C15 -176°; C3 on C5 equatorial; C11 on C10 equatorial | 0.1
3: C1-O2-C3-O4 1°; O2-C3-C5-S6 -45°; C9-C10-C11-O12 -35°; C10-C11-O13-C14 177°; C11-O13-C14-C15 -79°; C3 on C5 equatorial; C11 on C10 equatorial | 4.4
4: C1-O2-C3-O4 2°; O2-C3-C5-S6 -117°; C9-C10-C11-O12 -87°; C10-C11-O13-C14 178°; C11-O13-C14-C15 -69°; C3 on C5 equatorial; C11 on C10 equatorial | 8.5